# Bond lengths and angles (calculated, gas phase, atoms numbered as in the SMILES, hydrogens last)

## CC(=O)N[C@H]1[C@H](N)CN(C#N)C[C@H]1C=O

bond: length (Å)
- C1-C2: 1.507
- C2=O3: 1.221
- C2-N4: 1.361
- N4-C5: 1.444
- C5-C6: 1.537
- C6-N7: 1.454
- C6-C8: 1.522
- C8-N9: 1.470
- N9-C10: 1.343
- C10#N11: 1.162
- N9-C12: 1.464
- C12-C13: 1.521
- C13-C14: 1.514
- C14=O15: 1.208
- C13-C5: 1.530

angle: value (degrees)
- C1-C2-O3: 122.1
- C1-C2-N4: 115.3
- O3-C2-N4: 122.6
- C2-N4-C5: 121.5
- N4-C5-C6: 112.4
- N4-C5-C13: 111.7
- C6-C5-C13: 111.5
- C5-C6-N7: 113.7
- C5-C6-C8: 109.7
- N7-C6-C8: 108.1
- C6-C8-N9: 110.1
- C8-N9-C10: 115.4
- C8-N9-C12: 113.8
- C10-N9-C12: 115.0

## CC(=O)N[C@H]1[C@@H](N)CN(C#N)C[C@@H]1C=O

bond: length (Å)
- C1-C2: 1.507
- C2=O3: 1.220
- C2-N4: 1.359
- N4-C5: 1.442
- C5-C6: 1.533
- C6-N7: 1.461
- C6-C8: 1.523
- C8-N9: 1.465
- N9-C10: 1.342
- C10#N11: 1.162
- N9-C12: 1.469
- C12-C13: 1.520
- C13-C14: 1.512
- C14=O15: 1.208
- C13-C5: 1.540

angle: value (degrees)
- C1-C2-O3: 122.3
- C1-C2-N4: 115.7
- O3-C2-N4: 122.0
- C2-N4-C5: 122.3
- N4-C5-C6: 108.6
- N4-C5-C13: 112.3
- C6-C5-C13: 110.6
- C5-C6-N7: 109.4
- C5-C6-C8: 109.8
- N7-C6-C8: 113.7
- C6-C8-N9: 108.3
- C8-N9-C10: 115.3
- C8-N9-C12: 113.1
- C10-N9-C12: 115.6

## CC(=O)N[C@H]1[C@@H](NO)OCN1C#Cc1cc(Cl)nnn1

bond: length (Å)
- C1-C2: 1.506
- C2=O3: 1.219
- C2-N4: 1.367
- N4-C5: 1.419
- C5-C6: 1.549
- C6-N7: 1.428
- N7-O8: 1.422
- C6-O9: 1.433
- O9-C10: 1.407
- C10-N11: 1.454
- N11-C12: 1.339
- C12#C13: 1.209
- C13-C14: 1.419
- C14:C15: 1.390
- C15:C16: 1.379
- C16-Cl17: 1.718
- C16:N18: 1.328
- N18:N19: 1.328
- N19:N20: 1.313
- N11-C5: 1.477
- N20:C14: 1.350

angle: value (degrees)
- C1-C2-O3: 123.0
- C1-C2-N4: 114.3
- O3-C2-N4: 122.6
- C2-N4-C5: 121.7
- N4-C5-C6: 114.6
- N4-C5-N11: 112.9
- C6-C5-N11: 101.5
- C5-C6-N7: 113.6
- C5-C6-O9: 105.6
- N7-C6-O9: 110.5
- C6-N7-O8: 110.0
- C6-O9-C10: 108.9
- O9-C10-N11: 103.1
- C10-N11-C12: 119.5

## CC(=O)N[C@H]1[C@H](O)[C@](C)(Cl)N[C@H]2[C@H](N)C[C@]12[N+](=O)[O-]

bond: length (Å)
- C1-C2: 1.505
- C2=O3: 1.224
- C2-N4: 1.358
- N4-C5: 1.440
- C5-C6: 1.552
- C6-O7: 1.398
- C6-C8: 1.558
- C8-C9: 1.511
- C8-Cl10: 1.867
- C8-N11: 1.431
- N11-C12: 1.439
- C12-C13: 1.552
- C13-N14: 1.437
- C13-C15: 1.564
- C15-C16: 1.552
- C16-N17: 1.522
- N17=O18: 1.228
- N17-O19: 1.214
- C16-C5: 1.514
- C16-C12: 1.519

angle: value (degrees)
- C1-C2-O3: 122.1
- C1-C2-N4: 115.7
- O3-C2-N4: 122.1
- C2-N4-C5: 119.9
- N4-C5-C6: 113.2
- N4-C5-C16: 117.6
- C6-C5-C16: 105.9
- C5-C6-O7: 111.6
- C5-C6-C8: 113.8
- O7-C6-C8: 111.4
- C6-C8-C9: 110.9
- C6-C8-Cl10: 106.2
- C6-C8-N11: 111.6
- C9-C8-Cl10: 105.9

## CC(=O)N[C@H]1[C@H](O)[C@](C)(Cl)N[C@@H]2[C@H](N)C[C@@]12[N+](=O)[O-]

bond: length (Å)
- C1-C2: 1.506
- C2=O3: 1.223
- C2-N4: 1.357
- N4-C5: 1.458
- C5-C6: 1.568
- C6-O7: 1.395
- C6-C8: 1.552
- C8-C9: 1.514
- C8-Cl10: 1.836
- C8-N11: 1.462
- N11-C12: 1.432
- C12-C13: 1.559
- C13-N14: 1.438
- C13-C15: 1.570
- C15-C16: 1.569
- C16-N17: 1.510
- N17=O18: 1.217
- N17-O19: 1.223
- C16-C5: 1.533
- C16-C12: 1.521

angle: value (degrees)
- C1-C2-O3: 121.4
- C1-C2-N4: 115.9
- O3-C2-N4: 122.8
- C2-N4-C5: 123.7
- N4-C5-C6: 112.1
- N4-C5-C16: 109.4
- C6-C5-C16: 108.4
- C5-C6-O7: 111.7
- C5-C6-C8: 114.6
- O7-C6-C8: 106.6
- C6-C8-C9: 111.1
- C6-C8-Cl10: 106.6
- C6-C8-N11: 112.0
- C9-C8-Cl10: 106.2